Bond lengths and angles of C[C@H](CC#N)CC(F)(F)F (computed, gas phase, atoms numbered as in the SMILES, hydrogens last):

bond: length (Å)
- C1-C2: 1.524
- C2-C3: 1.538
- C3-C4: 1.464
- C4#N5: 1.156
- C2-C6: 1.528
- C6-C7: 1.505
- C7-F8: 1.341
- C7-F9: 1.336
- C7-F10: 1.342
- C1-H11: 1.091
- C1-H12: 1.089
- C1-H13: 1.089
- C2-H14: 1.091
- C3-H15: 1.088
- C3-H16: 1.090
- C6-H17: 1.091
- C6-H18: 1.089

angle: value (degrees)
- C1-C2-C3: 110.4
- C1-C2-C6: 109.3
- C3-C2-C6: 113.2
- C2-C3-C4: 111.6
- C3-C4-N5: 177.3
- C2-C6-C7: 115.1
- C6-C7-F8: 112.6
- C6-C7-F9: 111.1
- C6-C7-F10: 111.9
- F8-C7-F9: 107.0
- F8-C7-F10: 106.8
- F9-C7-F10: 107.2